Calculated tautomers (isolated molecules, 298.15 K, from a machine-learned potential, ±2 kJ/mol):

tautomer A,tautomer B,ΔH (A to B) (kJ/mol),ΔG (A to B) (kJ/mol),B at equilibrium (%)
COOC1CC(C(N)=O)CO1,COOC1CC(C(=N)O)CO1,52.3,53.1,<1
COOC1CC(C(N)=O)CO1,COOC1CC(=C(N)O)CO1,100.7,99.7,<1
CSCNS(=O)(=O)CC(N)=O,CSCNS(=O)(=O)CC(=N)O,55.4,56.5,<1
CSCNS(=O)(=O)CC(N)=O,CSCNS(=O)(=O)C=C(N)O,57.4,59.5,<1